Enthalpies of isomers, calculated (isolated molecules, 298.15 K, from a machine-learned potential, ±1.1 kJ/mol)

C19H24N4O:

| isomer | ΔH relative to the lowest isomer listed (kJ/mol) |
| --- | --- |
| NN[C@H]1CCC[C@@H]2[C@H](/C=C/c3ccccn3)c3ncoc3[C@H]2CC1 | 2.2 |
| NN[C@H]1CCC[C@@H]2[C@@H](/C=C/c3ccccn3)c3ncoc3[C@H]2CC1 | 0.0 |
| NN[C@H]1CCC[C@H]2[C@@H](CC1)c1ocnc1[C@H]2/C=C\c1ccccn1 | 4.2 |
| NN[C@H]1CCC[C@H]2[C@H](/C=C\c3ccccn3)c3ncoc3[C@H]2CC1 | 12.6 |

C12H12N2O:

| isomer | ΔH relative to the lowest isomer listed (kJ/mol) |
| --- | --- |
| N#C[C@H]1CC[C@@H](c2ccc(N)cc2)C1=O | 0.0 |
| N#C[C@H]1CC[C@H](c2ccc(N)cc2)C1=O | 2.1 |

C13H17BrF2N2O:

| isomer | ΔH relative to the lowest isomer listed (kJ/mol) |
| --- | --- |
| ON[C@](C[C@@H]1CCNC1)(c1ccccc1Br)C(F)F | 0.0 |
| ON[C@](C[C@H]1CCNC1)(c1ccccc1Br)C(F)F | 1.2 |

C9H10ClFOS:

| isomer | ΔH relative to the lowest isomer listed (kJ/mol) |
| --- | --- |
| C[S@](=O)[C@@H](F)Cc1ccc(Cl)cc1 | 0.9 |
| C[S@](=O)[C@H](F)Cc1ccc(Cl)cc1 | 0.0 |